# Calculated bond strengths (gas phase, 298.15 K, machine-learned potential, ±0.5 kcal/mol)

## CC(=O)CS(=O)(=O)NCBr

bond	radicals formed	bond dissociation enthalpy (kcal/mol)
C-Br	[CH2]NS(=O)(=O)CC(C)=O + bromine atom ([Br])	63.8
C-S	[CH2]C(C)=O + O=[S](=O)NCBr	66.0
N-S	CC(=O)C[S](=O)=O + [NH]CBr	74.3
C-C	acetyl radical (C[C]=O) + [CH2]S(=O)(=O)NCBr	81.8
C-C	methyl radical ([CH3]) + O=[C]CS(=O)(=O)NCBr	83.7
C-N	CC(=O)CS([NH])(=O)=O + [CH2]Br	88.8
C-H	CC(=O)CS(=O)(=O)N[CH]Br + hydrogen atom ([H])	95.6
C-H	[CH2]C(=O)CS(=O)(=O)NCBr + hydrogen atom ([H])	96.2
C-H	CC(=O)[CH]S(=O)(=O)NCBr + hydrogen atom ([H])	98.2
N-H	CC(=O)CS(=O)(=O)[N]CBr + hydrogen atom ([H])	105.0

## CC(=O)CS(=O)(=O)NCC(C)C

bond	radicals formed	bond dissociation enthalpy (kcal/mol)
C-S	[CH2]C(C)=O + CC(C)CN[S](=O)=O	67.9
N-S	CC(=O)C[S](=O)=O + CC(C)C[NH]	77.6
C-C	[CH2]NS(=O)(=O)CC(C)=O + isopropyl radical (C[CH]C)	84.6
C-C	acetyl radical (C[C]=O) + [CH2]S(=O)(=O)NCC(C)C	85.4
C-C	methyl radical ([CH3]) + CC(C)CNS(=O)(=O)C[C]=O	87.6
C-C	C[CH]CNS(=O)(=O)CC(C)=O + methyl radical ([CH3])	89.2
C-N	CC(=O)CS([NH])(=O)=O + [CH2]C(C)C	92.7
C-H	CC(=O)CS(=O)(=O)N[CH]C(C)C + hydrogen atom ([H])	95.7
C-H	[CH2]C(=O)CS(=O)(=O)NCC(C)C + hydrogen atom ([H])	96.2
C-H	C[C](C)CNS(=O)(=O)CC(C)=O + hydrogen atom ([H])	97.4
C-H	CC(=O)[CH]S(=O)(=O)NCC(C)C + hydrogen atom ([H])	99.3
C-H	[CH2]C(C)CNS(=O)(=O)CC(C)=O + hydrogen atom ([H])	101.4
N-H	CC(=O)CS(=O)(=O)[N]CC(C)C + hydrogen atom ([H])	102.4

## CC(=O)CS(=O)(=O)NCC(F)(F)F

bond	radicals formed	bond dissociation enthalpy (kcal/mol)
C-S	[CH2]C(C)=O + O=[S](=O)NCC(F)(F)F	67.9
N-S	CC(=O)C[S](=O)=O + [NH]CC(F)(F)F	76.2
C-C	acetyl radical (C[C]=O) + [CH2]S(=O)(=O)NCC(F)(F)F	84.2
C-C	methyl radical ([CH3]) + O=[C]CS(=O)(=O)NCC(F)(F)F	86.5
C-N	CC(=O)CS([NH])(=O)=O + [CH2]C(F)(F)F	91.1
C-C	[CH2]NS(=O)(=O)CC(C)=O + F[C](F)F	93.2
C-H	CC(=O)[CH]S(=O)(=O)NCC(F)(F)F + hydrogen atom ([H])	96.3
C-H	CC(=O)CS(=O)(=O)N[CH]C(F)(F)F + hydrogen atom ([H])	96.4
C-H	[CH2]C(=O)CS(=O)(=O)NCC(F)(F)F + hydrogen atom ([H])	96.8
N-H	CC(=O)CS(=O)(=O)[N]CC(F)(F)F + hydrogen atom ([H])	104.4
C-F	CC(=O)CS(=O)(=O)NC[C](F)F + fluorine atom ([F])	127.1

## CC(=O)CS(=O)(=O)NCC(N)=O

bond	radicals formed	bond dissociation enthalpy (kcal/mol)
C-S	[CH2]C(C)=O + NC(=O)CN[S](=O)=O	69.2
N-S	CC(=O)C[S](=O)=O + [NH]CC(N)=O	76.4
C-C	[CH2]NS(=O)(=O)CC(C)=O + N[C]=O	84.2
C-C	acetyl radical (C[C]=O) + [CH2]S(=O)(=O)NCC(N)=O	86.0
C-C	methyl radical ([CH3]) + NC(=O)CNS(=O)(=O)C[C]=O	87.5
C-H	CC(=O)CS(=O)(=O)N[CH]C(N)=O + hydrogen atom ([H])	88.9
C-N	CC(=O)CS([NH])(=O)=O + [CH2]C(N)=O	89.6
C-H	[CH2]C(=O)CS(=O)(=O)NCC(N)=O + hydrogen atom ([H])	97.5
C-H	CC(=O)[CH]S(=O)(=O)NCC(N)=O + hydrogen atom ([H])	99.4
C-N	CC(=O)CS(=O)(=O)NC[C]=O + amino radical ([NH2])	101.6
N-H	CC(=O)CS(=O)(=O)[N]CC(N)=O + hydrogen atom ([H])	104.6
N-H	CC(=O)CS(=O)(=O)NCC([NH])=O + hydrogen atom ([H])	113.4

## CC(=O)CS(=O)(=O)NCC=O

bond	radicals formed	bond dissociation enthalpy (kcal/mol)
C-S	[CH2]C(C)=O + O=CCN[S](=O)=O	68.1
N-S	CC(=O)C[S](=O)=O + [NH]CC=O	76.7
C-C	[CH2]NS(=O)(=O)CC(C)=O + formyl radical ([CH]=O)	78.4
C-H	CC(=O)CS(=O)(=O)N[CH]C=O + hydrogen atom ([H])	82.4
C-N	CC(=O)CS([NH])(=O)=O + [CH2]C=O	83.9
C-C	acetyl radical (C[C]=O) + [CH2]S(=O)(=O)NCC=O	84.9
C-C	methyl radical ([CH3]) + O=[C]CS(=O)(=O)NCC=O	86.7
C-H	CC(=O)CS(=O)(=O)NC[C]=O + hydrogen atom ([H])	90.2
C-H	CC(=O)[CH]S(=O)(=O)NCC=O + hydrogen atom ([H])	96.4
C-H	[CH2]C(=O)CS(=O)(=O)NCC=O + hydrogen atom ([H])	96.4
N-H	CC(=O)CS(=O)(=O)[N]CC=O + hydrogen atom ([H])	106.2

## CC(=O)CS(=O)(=O)NCCN

bond	radicals formed	bond dissociation enthalpy (kcal/mol)
C-S	[CH2]C(C)=O + NCCN[S](=O)=O	68.2
N-S	CC(=O)C[S](=O)=O + [NH]CCN	78.9
C-C	[CH2]NS(=O)(=O)CC(C)=O + [CH2]N	81.0
C-C	acetyl radical (C[C]=O) + [CH2]S(=O)(=O)NCCN	85.9
C-C	methyl radical ([CH3]) + NCCNS(=O)(=O)C[C]=O	88.2
C-N	[CH2]CNS(=O)(=O)CC(C)=O + amino radical ([NH2])	88.7
C-H	CC(=O)CS(=O)(=O)NC[CH]N + hydrogen atom ([H])	92.1
C-H	CC(=O)CS(=O)(=O)N[CH]CN + hydrogen atom ([H])	93.9
C-N	CC(=O)CS([NH])(=O)=O + [CH2]CN	94.9
C-H	[CH2]C(=O)CS(=O)(=O)NCCN + hydrogen atom ([H])	96.0
C-H	CC(=O)[CH]S(=O)(=O)NCCN + hydrogen atom ([H])	99.4
N-H	CC(=O)CS(=O)(=O)NCC[NH] + hydrogen atom ([H])	103.0
N-H	CC(=O)CS(=O)(=O)[N]CCN + hydrogen atom ([H])	104.7